# Computed effects of one substituent (gas phase, 298.15 K, ±0.5 kcal/mol)

## Bond dissociation enthalpy

substituent	molecule	product	bond dissociation enthalpy (kcal/mol)
methyl	CCCCCCC1CC1	[CH2]CCCC + [CH2]C1CC1	85.6
aminomethyl	NCCCCCCC1CC1	[CH2]CCCCN + [CH2]C1CC1	85.6
ethyl	CCCCCCCC1CC1	[CH2]CCCCC + [CH2]C1CC1	85.7
cyclopropyl	C(CCC1CC1)CCC1CC1	[CH2]CCCC1CC1 + [CH2]C1CC1	85.8
methylthio	CSCCCCCC1CC1	[CH2]CCCSC + [CH2]C1CC1	85.8
acetyl	CC(=O)CCCCCC1CC1	[CH2]CCCC(C)=O + [CH2]C1CC1	86.0
bromo	BrCCCCCC1CC1	[CH2]CCCBr + [CH2]C1CC1	86.0
carboxy	O=C(O)CCCCCC1CC1	[CH2]CCCC(=O)O + [CH2]C1CC1	86.1
H	CCCCCC1CC1	[CH2]CCC + [CH2]C1CC1	86.1
mercapto	SCCCCCC1CC1	[CH2]CCCS + [CH2]C1CC1	86.1
methylsulfonyl	CS(=O)(=O)CCCCCC1CC1	[CH2]CCCS(C)(=O)=O + [CH2]C1CC1	86.1
dimethylamino	CN(C)CCCCCC1CC1	[CH2]CCCN(C)C + [CH2]C1CC1	86.1
chloro	ClCCCCCC1CC1	[CH2]CCCCl + [CH2]C1CC1	86.1
hydroxy	OCCCCCC1CC1	[CH2]CCCO + [CH2]C1CC1	86.1
isopropyl	CC(C)CCCCCC1CC1	[CH2]CCCC(C)C + [CH2]C1CC1	86.2
benzyl	c1ccc(CCCCCCC2CC2)cc1	[CH2]CCCCc1ccccc1 + [CH2]C1CC1	86.2
methoxy	COCCCCCC1CC1	[CH2]CCCOC + [CH2]C1CC1	86.2
tert-butyl	CC(C)(C)CCCCCC1CC1	[CH2]CCCC(C)(C)C + [CH2]C1CC1	86.2
vinyl	C=CCCCCCC1CC1	[CH2]CCCC=C + [CH2]C1CC1	86.2
hydroxymethyl	OCCCCCCC1CC1	[CH2]CCCCO + [CH2]C1CC1	86.2
cyano	N#CCCCCCC1CC1	[CH2]CCCC#N + [CH2]C1CC1	86.2
ethynyl	C#CCCCCCC1CC1	C#CCCC[CH2] + [CH2]C1CC1	86.2
methoxycarbonyl	COC(=O)CCCCCC1CC1	[CH2]CCCC(=O)OC + [CH2]C1CC1	86.3
fluoro	FCCCCCC1CC1	[CH2]CCCF + [CH2]C1CC1	86.3
phenyl	c1ccc(CCCCCC2CC2)cc1	[CH2]CCCc1ccccc1 + [CH2]C1CC1	86.3
amino	NCCCCCC1CC1	[CH2]CCCN + [CH2]C1CC1	86.3
carbamoyl	NC(=O)CCCCCC1CC1	[CH2]CCCC(N)=O + [CH2]C1CC1	86.3
acetamido	CC(=O)NCCCCCC1CC1	[CH2]CCCNC(C)=O + [CH2]C1CC1	86.3
acetoxy	CC(=O)OCCCCCC1CC1	[CH2]CCCOC(C)=O + [CH2]C1CC1	86.3
trifluoromethyl	FC(F)(F)CCCCCC1CC1	[CH2]CCCC(F)(F)F + [CH2]C1CC1	86.3
nitro	O=[N+]([O-])CCCCCC1CC1	[CH2]CCC[N+](=O)[O-] + [CH2]C1CC1	86.4
formyl	O=CCCCCCC1CC1	[CH2]CCCC=O + [CH2]C1CC1	86.4

substituent	molecule	product	bond dissociation enthalpy (kcal/mol)
dimethylamino	CN(C)c1cccc(-c2ccccc2)c1	CN(C)c1c[c]cc(-c2ccccc2)c1 + [H]	112.2
tert-butyl	CC(C)(C)c1cccc(-c2ccccc2)c1	CC(C)(C)c1c[c]cc(-c2ccccc2)c1 + [H]	112.3
aminomethyl	NCc1cccc(-c2ccccc2)c1	NCc1c[c]cc(-c2ccccc2)c1 + [H]	112.4
isopropyl	CC(C)c1cccc(-c2ccccc2)c1	CC(C)c1c[c]cc(-c2ccccc2)c1 + [H]	112.4
amino	Nc1cccc(-c2ccccc2)c1	Nc1c[c]cc(-c2ccccc2)c1 + [H]	112.4
ethyl	CCc1cccc(-c2ccccc2)c1	CCc1c[c]cc(-c2ccccc2)c1 + [H]	112.5
methoxy	COc1cccc(-c2ccccc2)c1	COc1c[c]cc(-c2ccccc2)c1 + [H]	112.5
methyl	Cc1cccc(-c2ccccc2)c1	Cc1c[c]cc(-c2ccccc2)c1 + [H]	112.5
cyclopropyl	c1ccc(-c2cccc(C3CC3)c2)cc1	[c]1cc(-c2ccccc2)cc(C2CC2)c1 + [H]	112.5
methylthio	CSc1cccc(-c2ccccc2)c1	CSc1c[c]cc(-c2ccccc2)c1 + [H]	112.5
mercapto	Sc1cccc(-c2ccccc2)c1	Sc1c[c]cc(-c2ccccc2)c1 + [H]	112.6
hydroxymethyl	OCc1cccc(-c2ccccc2)c1	OCc1c[c]cc(-c2ccccc2)c1 + [H]	112.6
phenyl	c1ccc(-c2cccc(-c3ccccc3)c2)cc1	[c]1cc(-c2ccccc2)cc(-c2ccccc2)c1 + [H]	112.6
vinyl	C=Cc1cccc(-c2ccccc2)c1	C=Cc1c[c]cc(-c2ccccc2)c1 + [H]	112.6
H	biphenyl, c1ccc(-c2ccccc2)cc1	[c]1cccc(-c2ccccc2)c1 + [H]	112.6
acetyl	CC(=O)c1cccc(-c2ccccc2)c1	CC(=O)c1c[c]cc(-c2ccccc2)c1 + [H]	112.7
hydroxy	Oc1cccc(-c2ccccc2)c1	Oc1c[c]cc(-c2ccccc2)c1 + [H]	112.7
acetamido	CC(=O)Nc1cccc(-c2ccccc2)c1	CC(=O)Nc1c[c]cc(-c2ccccc2)c1 + [H]	112.7
bromo	Brc1cccc(-c2ccccc2)c1	Brc1c[c]cc(-c2ccccc2)c1 + [H]	112.7
carbamoyl	NC(=O)c1cccc(-c2ccccc2)c1	NC(=O)c1c[c]cc(-c2ccccc2)c1 + [H]	112.8
chloro	Clc1cccc(-c2ccccc2)c1	Clc1c[c]cc(-c2ccccc2)c1 + [H]	112.8
formyl	O=Cc1cccc(-c2ccccc2)c1	O=Cc1c[c]cc(-c2ccccc2)c1 + [H]	112.8
ethynyl	C#Cc1cccc(-c2ccccc2)c1	C#Cc1c[c]cc(-c2ccccc2)c1 + [H]	112.9
methoxycarbonyl	COC(=O)c1cccc(-c2ccccc2)c1	COC(=O)c1c[c]cc(-c2ccccc2)c1 + [H]	112.9
acetoxy	CC(=O)Oc1cccc(-c2ccccc2)c1	CC(=O)Oc1c[c]cc(-c2ccccc2)c1 + [H]	112.9
fluoro	Fc1cccc(-c2ccccc2)c1	Fc1c[c]cc(-c2ccccc2)c1 + [H]	112.9
carboxy	O=C(O)c1cccc(-c2ccccc2)c1	O=C(O)c1c[c]cc(-c2ccccc2)c1 + [H]	113.0
methylsulfonyl	CS(=O)(=O)c1cccc(-c2ccccc2)c1	CS(=O)(=O)c1c[c]cc(-c2ccccc2)c1 + [H]	113.1
trifluoromethyl	FC(F)(F)c1cccc(-c2ccccc2)c1	FC(F)(F)c1c[c]cc(-c2ccccc2)c1 + [H]	113.2
cyano	N#Cc1cccc(-c2ccccc2)c1	N#Cc1c[c]cc(-c2ccccc2)c1 + [H]	113.3
nitro	O=[N+]([O-])c1cccc(-c2ccccc2)c1	O=[N+]([O-])c1c[c]cc(-c2ccccc2)c1 + [H]	113.4

## Deprotonation enthalpy

substituent	molecule	product	deprotonation enthalpy (kcal/mol)
nitro	CNS(=O)(=O)c1cccc([N+](=O)[O-])c1	C[N-]S(=O)(=O)c1cccc([N+](=O)[O-])c1	334.5
cyano	CNS(=O)(=O)c1cccc(C#N)c1	C[N-]S(=O)(=O)c1cccc(C#N)c1	334.8
methylsulfonyl	CNS(=O)(=O)c1cccc(S(C)(=O)=O)c1	C[N-]S(=O)(=O)c1cccc(S(C)(=O)=O)c1	336.6
formyl	CNS(=O)(=O)c1cccc(C=O)c1	C[N-]S(=O)(=O)c1cccc(C=O)c1	337.5
trifluoromethyl	CNS(=O)(=O)c1cccc(C(F)(F)F)c1	C[N-]S(=O)(=O)c1cccc(C(F)(F)F)c1	338.1
acetyl	CNS(=O)(=O)c1cccc(C(C)=O)c1	C[N-]S(=O)(=O)c1cccc(C(C)=O)c1	338.9
carbamoyl	CNS(=O)(=O)c1cccc(C(N)=O)c1	C[N-]S(=O)(=O)c1cccc(C(N)=O)c1	339.1
bromo	CNS(=O)(=O)c1cccc(Br)c1	C[N-]S(=O)(=O)c1cccc(Br)c1	339.8
carboxy	CNS(=O)(=O)c1cccc(C(=O)O)c1	C[N-]S(=O)(=O)c1cccc(C(=O)O)c1	339.9
chloro	CNS(=O)(=O)c1cccc(Cl)c1	C[N-]S(=O)(=O)c1cccc(Cl)c1	340.1
methoxycarbonyl	CNS(=O)(=O)c1cccc(C(=O)OC)c1	C[N-]S(=O)(=O)c1cccc(C(=O)OC)c1	340.8
fluoro	CNS(=O)(=O)c1cccc(F)c1	C[N-]S(=O)(=O)c1cccc(F)c1	340.9
mercapto	CNS(=O)(=O)c1cccc(S)c1	C[N-]S(=O)(=O)c1cccc(S)c1	341.6
hydroxymethyl	CNS(=O)(=O)c1cccc(CO)c1	C[N-]S(=O)(=O)c1cccc(CO)c1	341.6
ethynyl	C#Cc1cccc(S(=O)(=O)NC)c1	C#Cc1cccc(S(=O)(=O)[N-]C)c1	341.6
acetamido	CNS(=O)(=O)c1cccc(NC(C)=O)c1	C[N-]S(=O)(=O)c1cccc(NC(C)=O)c1	341.6
acetoxy	CNS(=O)(=O)c1cccc(OC(C)=O)c1	C[N-]S(=O)(=O)c1cccc(OC(C)=O)c1	342.1
methylthio	CNS(=O)(=O)c1cccc(SC)c1	C[N-]S(=O)(=O)c1cccc(SC)c1	342.6
hydroxy	CNS(=O)(=O)c1cccc(O)c1	C[N-]S(=O)(=O)c1cccc(O)c1	342.9
aminomethyl	CNS(=O)(=O)c1cccc(CN)c1	C[N-]S(=O)(=O)c1cccc(CN)c1	343.1
phenyl	CNS(=O)(=O)c1cccc(-c2ccccc2)c1	C[N-]S(=O)(=O)c1cccc(-c2ccccc2)c1	343.2
vinyl	C=Cc1cccc(S(=O)(=O)NC)c1	C=Cc1cccc(S(=O)(=O)[N-]C)c1	343.4
benzyl	CNS(=O)(=O)c1cccc(Cc2ccccc2)c1	C[N-]S(=O)(=O)c1cccc(Cc2ccccc2)c1	344.0
methoxy	CNS(=O)(=O)c1cccc(OC)c1	C[N-]S(=O)(=O)c1cccc(OC)c1	344.0
H	CNS(=O)(=O)c1ccccc1	C[N-]S(=O)(=O)c1ccccc1	344.4
tert-butyl	CNS(=O)(=O)c1cccc(C(C)(C)C)c1	C[N-]S(=O)(=O)c1cccc(C(C)(C)C)c1	344.7
cyclopropyl	CNS(=O)(=O)c1cccc(C2CC2)c1	C[N-]S(=O)(=O)c1cccc(C2CC2)c1	344.7
isopropyl	CNS(=O)(=O)c1cccc(C(C)C)c1	C[N-]S(=O)(=O)c1cccc(C(C)C)c1	344.7
ethyl	CCc1cccc(S(=O)(=O)NC)c1	CCc1cccc(S(=O)(=O)[N-]C)c1	344.9
methyl	CNS(=O)(=O)c1cccc(C)c1	C[N-]S(=O)(=O)c1cccc(C)c1	345.1
amino	CNS(=O)(=O)c1cccc(N)c1	C[N-]S(=O)(=O)c1cccc(N)c1	346.1
dimethylamino	CNS(=O)(=O)c1cccc(N(C)C)c1	C[N-]S(=O)(=O)c1cccc(N(C)C)c1	346.7